Bond strengths, calculated (gas phase, 298.15 K, ±0.02 eV):

**C1=CC(C2CCC2)C=CO1**

| bond | radicals formed | bond dissociation enthalpy (eV) |
| --- | --- | --- |
| C-C | [CH]1C=COC=C1 + [CH]1CCC1 | 2.837 |
| C-H | C1=C[C](C2CCC2)C=CO1 + [H] (hydrogen atom) | 3.214 |
| C-H | C1=CC([C]2CCC2)C=CO1 + [H] (hydrogen atom) | 4.288 |
| C-H | [CH]1CCC1C1C=COC=C1 + [H] (hydrogen atom) | 4.335 |
| C-H | [CH]1CC(C2C=COC=C2)C1 + [H] (hydrogen atom) | 4.338 |
| C-H | [C]1=COC=CC1C1CCC1 + [H] (hydrogen atom) | 4.898 |
| C-H | [C]1=CC(C2CCC2)C=CO1 + [H] (hydrogen atom) | 4.920 |

**FC(F)(F)OCN=CCCl**

| bond | radicals formed | bond dissociation enthalpy (eV) |
| --- | --- | --- |
| C-Cl | [CH2]C=NCOC(F)(F)F + [Cl] (chlorine atom) | 3.188 |
| C-N | [CH2]OC(F)(F)F + [N]=CCCl | 3.410 |
| C-H | FC(F)(F)O[CH]N=CCCl + [H] (hydrogen atom) | 3.658 |
| C-H | FC(F)(F)OCN=C[CH]Cl + [H] (hydrogen atom) | 3.766 |
| C-O | [O]C(F)(F)F + [CH2]N=CCCl | 3.804 |
| C-C | [CH]=NCOC(F)(F)F + [CH2]Cl | 3.877 |
| C-H | FC(F)(F)OCN=[C]CCl + [H] (hydrogen atom) | 4.404 |
| C-O | F[C](F)F + [O]CN=CCCl | 4.448 |
| C-F | [F] (fluorine atom) + F[C](F)OCN=CCCl | 5.551 |

**CC(=O)Nc1nc(-c2ccccc2)cs1**

| bond | radicals formed | bond dissociation enthalpy (eV) |
| --- | --- | --- |
| C-N | C[C]=O (acetyl radical) + [NH]c1nc(-c2ccccc2)cs1 | 3.493 |
| C-C | [CH3] (methyl radical) + O=[C]Nc1nc(-c2ccccc2)cs1 | 3.934 |
| N-H | CC(=O)[N]c1nc(-c2ccccc2)cs1 + [H] (hydrogen atom) | 4.072 |
| C-H | [CH2]C(=O)Nc1nc(-c2ccccc2)cs1 + [H] (hydrogen atom) | 4.237 |
| C-H | CC(=O)Nc1nc(-c2[c]cccc2)cs1 + [H] (hydrogen atom) | 4.857 |
| C-H | CC(=O)Nc1nc(-c2c[c]ccc2)cs1 + [H] (hydrogen atom) | 4.878 |
| C-N | CC([NH])=O + [c]1nc(-c2ccccc2)cs1 | 4.886 |
| C-H | CC(=O)Nc1nc(-c2cc[c]cc2)cs1 + [H] (hydrogen atom) | 4.897 |
| C-H | CC(=O)Nc1nc(-c2ccccc2)[c]s1 + [H] (hydrogen atom) | 5.109 |
| C-C | CC(=O)Nc1n[c]cs1 + [c]1ccccc1 (phenyl radical) | 5.271 |

**NC(=O)COC(=O)CC=O**

| bond | radicals formed | bond dissociation enthalpy (eV) |
| --- | --- | --- |
| C-C | [CH2]C(=O)OCC(N)=O + [CH]=O (formyl radical) | 3.483 |
| C-C | NC(=O)CO[C]=O + [CH2]C=O | 3.797 |
| C-C | N[C]=O + [CH2]OC(=O)CC=O | 3.845 |
| C-O | [CH2]C(N)=O + [O]C(=O)CC=O | 3.858 |
| C-H | NC(=O)COC(=O)C[C]=O + [H] (hydrogen atom) | 3.948 |
| C-H | NC(=O)COC(=O)[CH]C=O + [H] (hydrogen atom) | 4.096 |
| C-H | NC(=O)[CH]OC(=O)CC=O + [H] (hydrogen atom) | 4.183 |
| C-O | NC(=O)C[O] + O=[C]CC=O | 4.370 |
| C-N | [NH2] (amino radical) + O=[C]COC(=O)CC=O | 4.456 |
| N-H | [NH]C(=O)COC(=O)CC=O + [H] (hydrogen atom) | 5.018 |